**Isomers, calculated (isolated molecules, 298.15 K, ±0.8 kJ/mol)**

**C8H16Si**

| isomer | ΔH relative to the lowest isomer listed (kJ/mol) |
| --- | --- |
| CC[C@@H]1C=CCC[C@@H]1[SiH3] | 0.8 |
| CC[C@@H]1C=CCC[C@H]1[SiH3] | 0.0 |

**C9H18F3N3S**

| isomer | ΔH relative to the lowest isomer listed (kJ/mol) |
| --- | --- |
| CN(C)CN[C@@H]1NC[C@H](S)C[C@@H]1C(F)(F)F | 17.3 |
| CN(C)CN[C@@H]1NC[C@@H](S)C[C@@H]1C(F)(F)F | 14.0 |
| CN(C)CN[C@@H]1NC[C@H](S)C[C@H]1C(F)(F)F | 6.2 |
| CN(C)CN[C@@H]1NC[C@@H](S)C[C@H]1C(F)(F)F | 0.0 |

**C4H4ClNO4**

| isomer | ΔH relative to the lowest isomer listed (kJ/mol) |
| --- | --- |
| O=C1OC[C@@H](Cl)[C@H]1[N+](=O)[O-] | 4.5 |
| O=C1OC[C@@H](Cl)[C@@H]1[N+](=O)[O-] | 0.0 |